# Geometry, computed (isolated molecules, Å, at the energy minimum)

## O=C1[C@H]([C@@H]2CO2)CC[C@@H]1c1ccc(F)cc1, C13H13FO2

29
C13H13FO2
O -0.57 2.14 -0.24
C -1.01 1.03 -0.35
C -2.37 0.57 0.21
C -2.33 0.50 1.71
C -1.53 1.39 2.55
O -1.11 0.04 2.30
C -2.56 -0.82 -0.42
C -1.13 -1.36 -0.58
C -0.34 -0.14 -1.06
C 1.15 -0.18 -0.89
C 1.71 -0.31 0.38
C 3.09 -0.34 0.55
C 3.90 -0.24 -0.56
F 5.23 -0.27 -0.40
C 3.38 -0.12 -1.84
C 2.00 -0.09 -1.99
H -3.14 1.28 -0.09
H -3.22 0.06 2.16
H -1.86 1.58 3.57
H -0.92 2.15 2.08
H -3.19 -1.47 0.20
H -3.03 -0.73 -1.39
H -0.74 -1.69 0.38
H -1.07 -2.19 -1.28
H -0.57 0.02 -2.12
H 1.06 -0.37 1.25
H 3.54 -0.43 1.53
H 4.05 -0.04 -2.68
H 1.58 0.02 -2.98

Rotational constants (GHz): 1.124, 0.314, 0.285

## O=C1[C@H]([C@H]2CO2)CC[C@@H]1c1ccc(F)cc1, C13H13FO2

29
C13H13FO2
O 0.86 -1.82 -1.19
C 0.67 -0.63 -1.19
C 1.76 0.42 -1.45
C 2.82 0.25 -0.39
C 3.71 1.32 0.04
O 2.59 0.93 0.85
C 1.01 1.75 -1.43
C -0.21 1.50 -0.54
C -0.65 0.07 -0.88
C -1.49 -0.62 0.15
C -0.96 -0.89 1.42
C -1.72 -1.51 2.39
C -3.02 -1.86 2.09
F -3.77 -2.47 3.03
C -3.58 -1.62 0.85
C -2.80 -1.00 -0.12
H 2.22 0.19 -2.42
H 3.17 -0.77 -0.27
H 4.68 1.08 0.45
H 3.62 2.31 -0.40
H 1.62 2.58 -1.07
H 0.69 2.00 -2.45
H -1.01 2.23 -0.70
H 0.09 1.55 0.50
H -1.19 0.09 -1.83
H 0.06 -0.61 1.64
H -1.32 -1.73 3.37
H -4.60 -1.92 0.65
H -3.22 -0.80 -1.10

Rotational constants (GHz): 1.215, 0.280, 0.262

## COC(=O)C/C=C/B(O)O, C5H9BO4

19
C5H9BO4
C 1.69 -1.99 -2.94
O 0.57 -1.84 -2.06
C 0.82 -1.09 -0.98
O 1.88 -0.57 -0.75
C -0.40 -1.01 -0.08
C -0.33 0.14 0.87
C -1.33 1.00 1.09
B -1.26 2.18 2.09
O -0.13 2.56 2.76
O -2.40 2.89 2.32
H 2.52 -2.47 -2.43
H 1.34 -2.60 -3.76
H 2.02 -1.01 -3.30
H -1.30 -0.98 -0.69
H -0.42 -1.96 0.47
H 0.62 0.24 1.39
H -2.26 0.85 0.54
H 0.64 2.05 2.52
H -2.26 3.60 2.95

Rotational constants (GHz): 4.192, 0.441, 0.415

## COC(=O)C/C=C\B(O)O, C5H9BO4

19
C5H9BO4
C 0.74 2.50 2.71
O 0.76 1.23 2.05
C -0.27 1.02 1.22
O -1.15 1.83 1.04
C -0.18 -0.35 0.60
C -1.22 -0.55 -0.46
C -1.03 -1.14 -1.65
B 0.28 -1.73 -2.24
O 0.35 -2.19 -3.52
O 1.43 -1.81 -1.50
H 1.63 2.52 3.34
H 0.78 3.31 1.97
H -0.16 2.61 3.30
H 0.82 -0.51 0.23
H -0.33 -1.07 1.41
H -2.20 -0.17 -0.21
H -1.92 -1.20 -2.28
H -0.47 -2.10 -4.00
H 2.14 -2.19 -2.01

Rotational constants (GHz): 3.305, 0.534, 0.482

## Cc1cocc1C[C@@H](N)c1c(NN)ncc(N(O)CO)c1F, C13H18FN5O3

40
C13H18FN5O3
C -3.77 0.07 -2.32
C -4.07 0.30 -0.87
C -5.28 0.28 -0.27
O -5.18 0.57 1.05
C -3.87 0.79 1.30
C -3.13 0.64 0.17
C -1.64 0.76 0.03
C -0.91 -0.53 0.46
N -1.44 -1.67 -0.29
C 0.57 -0.39 0.22
C 1.17 -0.38 -1.07
N 0.36 -0.52 -2.18
N 0.96 -0.76 -3.44
N 2.47 -0.23 -1.27
C 3.27 -0.03 -0.21
C 2.82 -0.03 1.10
N 3.63 0.06 2.26
O 3.31 1.29 2.95
C 5.06 0.09 2.06
O 5.54 1.20 1.34
C 1.45 -0.22 1.27
F 0.97 -0.24 2.53
H -4.68 -0.14 -2.87
H -3.29 0.94 -2.76
H -3.09 -0.78 -2.45
H -6.28 0.09 -0.64
H -3.61 1.05 2.31
H -1.27 1.57 0.64
H -1.38 0.98 -1.01
H -1.07 -0.64 1.53
H -2.44 -1.73 -0.14
H -1.04 -2.53 0.07
H -0.46 -1.09 -2.01
H 1.18 0.14 -3.84
H 1.86 -1.20 -3.27
H 4.32 0.13 -0.43
H 2.82 0.97 3.72
H 5.51 0.04 3.05
H 5.33 -0.80 1.49
H 5.30 1.98 1.83

Rotational constants (GHz): 0.540, 0.144, 0.120

## CN(C)[C@@H]1C[C@@H](NC(=O)O)CCN1, C8H17N3O2

30
C8H17N3O2
C -0.10 1.16 -2.89
N -0.67 -0.02 -2.27
C -0.17 -1.23 -2.90
C -0.53 -0.01 -0.82
C 0.87 -0.30 -0.28
C 0.91 -0.30 1.24
N 0.75 1.06 1.74
C 1.10 1.38 3.00
O 1.62 0.64 3.80
O 0.80 2.68 3.26
C -0.17 -1.24 1.79
C -1.53 -0.91 1.18
N -1.45 -0.99 -0.27
H -0.36 1.16 -3.95
H 1.00 1.21 -2.82
H -0.52 2.06 -2.44
H 0.93 -1.27 -2.94
H -0.53 -2.10 -2.36
H -0.54 -1.27 -3.93
H -0.83 1.01 -0.52
H 1.17 -1.29 -0.63
H 1.59 0.43 -0.67
H 1.88 -0.65 1.59
H 0.27 1.75 1.19
H 1.09 2.83 4.17
H -0.20 -1.15 2.87
H 0.09 -2.26 1.53
H -1.85 0.09 1.52
H -2.27 -1.63 1.53
H -2.35 -0.83 -0.69

Rotational constants (GHz): 1.505, 0.431, 0.384